# Computed bond dissociation enthalpy by substituent (isolated molecules, 298.15 K, machine-learned potential, ±3 kJ/mol)

substituent: molecule | product | bond dissociation enthalpy (kJ/mol)
- dimethylamino: CN(C)c1cccc(NCC(=O)O)c1 | CN(C)c1[c]ccc(NCC(=O)O)c1 + [H] | 468
- carbamoyl: NC(=O)c1cccc(NCC(=O)O)c1 | NC(=O)c1[c]ccc(NCC(=O)O)c1 + [H] | 468
- cyclopropyl: O=C(O)CNc1cccc(C2CC2)c1 | O=C(O)CNc1cc[c]c(C2CC2)c1 + [H] | 469
- tert-butyl: CC(C)(C)c1cccc(NCC(=O)O)c1 | CC(C)(C)c1[c]ccc(NCC(=O)O)c1 + [H] | 470
- acetyl: CC(=O)c1cccc(NCC(=O)O)c1 | CC(=O)c1[c]ccc(NCC(=O)O)c1 + [H] | 473
- isopropyl: CC(C)c1cccc(NCC(=O)O)c1 | CC(C)c1[c]ccc(NCC(=O)O)c1 + [H] | 473
- methylthio: CSc1cccc(NCC(=O)O)c1 | CSc1[c]ccc(NCC(=O)O)c1 + [H] | 474
- vinyl: C=Cc1cccc(NCC(=O)O)c1 | C=Cc1[c]ccc(NCC(=O)O)c1 + [H] | 474
- ethyl: CCc1cccc(NCC(=O)O)c1 | CCc1[c]ccc(NCC(=O)O)c1 + [H] | 475
- methyl: Cc1cccc(NCC(=O)O)c1 | Cc1[c]ccc(NCC(=O)O)c1 + [H] | 475
- aminomethyl: NCc1cccc(NCC(=O)O)c1 | NCc1[c]ccc(NCC(=O)O)c1 + [H] | 476
- benzyl: O=C(O)CNc1cccc(Cc2ccccc2)c1 | O=C(O)CNc1cc[c]c(Cc2ccccc2)c1 + [H] | 476
- phenyl: O=C(O)CNc1cccc(-c2ccccc2)c1 | O=C(O)CNc1cc[c]c(-c2ccccc2)c1 + [H] | 476
- methoxy: COc1cccc(NCC(=O)O)c1 | COc1[c]ccc(NCC(=O)O)c1 + [H] | 476
- H: O=C(O)CNc1ccccc1 | O=C(O)CNc1cc[c]cc1 + [H] | 476
- hydroxymethyl: O=C(O)CNc1cccc(CO)c1 | O=C(O)CNc1cc[c]c(CO)c1 + [H] | 476
- mercapto: O=C(O)CNc1cccc(S)c1 | O=C(O)CNc1cc[c]c(S)c1 + [H] | 477
- acetamido: CC(=O)Nc1cccc(NCC(=O)O)c1 | CC(=O)Nc1[c]ccc(NCC(=O)O)c1 + [H] | 478
- hydroxy: O=C(O)CNc1cccc(O)c1 | O=C(O)CNc1cc[c]c(O)c1 + [H] | 478
- amino: Nc1cccc(NCC(=O)O)c1 | Nc1[c]ccc(NCC(=O)O)c1 + [H] | 478
- carboxy: O=C(O)CNc1cccc(C(=O)O)c1 | O=C(O)CNc1cc[c]c(C(=O)O)c1 + [H] | 479
- formyl: O=Cc1cccc(NCC(=O)O)c1 | O=Cc1[c]ccc(NCC(=O)O)c1 + [H] | 479
- methoxycarbonyl: COC(=O)c1cccc(NCC(=O)O)c1 | COC(=O)c1[c]ccc(NCC(=O)O)c1 + [H] | 480
- ethynyl: C#Cc1cccc(NCC(=O)O)c1 | C#Cc1[c]ccc(NCC(=O)O)c1 + [H] | 481
- acetoxy: CC(=O)Oc1cccc(NCC(=O)O)c1 | CC(=O)Oc1[c]ccc(NCC(=O)O)c1 + [H] | 481
- bromo: O=C(O)CNc1cccc(Br)c1 | O=C(O)CNc1cc[c]c(Br)c1 + [H] | 482
- trifluoromethyl: O=C(O)CNc1cccc(C(F)(F)F)c1 | O=C(O)CNc1cc[c]c(C(F)(F)F)c1 + [H] | 482
- methylsulfonyl: CS(=O)(=O)c1cccc(NCC(=O)O)c1 | CS(=O)(=O)c1[c]ccc(NCC(=O)O)c1 + [H] | 483
- chloro: O=C(O)CNc1cccc(Cl)c1 | O=C(O)CNc1cc[c]c(Cl)c1 + [H] | 484
- cyano: N#Cc1cccc(NCC(=O)O)c1 | N#Cc1[c]ccc(NCC(=O)O)c1 + [H] | 484
- fluoro: O=C(O)CNc1cccc(F)c1 | O=C(O)CNc1cc[c]c(F)c1 + [H] | 487
- nitro: O=C(O)CNc1cccc([N+](=O)[O-])c1 | O=C(O)CNc1cc[c]c([N+](=O)[O-])c1 + [H] | 488

- cyclopropyl: O=S(=O)(NCCO)c1cccc(C2CC2)c1 | O=[S](=O)c1cccc(C2CC2)c1 + [NH]CCO | 308
- acetyl: CC(=O)c1cccc(S(=O)(=O)NCCO)c1 | CC(=O)c1cccc([S](=O)=O)c1 + [NH]CCO | 309
- isopropyl: CC(C)c1cccc(S(=O)(=O)NCCO)c1 | CC(C)c1cccc([S](=O)=O)c1 + [NH]CCO | 310
- methoxy: COc1cccc(S(=O)(=O)NCCO)c1 | COc1cccc([S](=O)=O)c1 + [NH]CCO | 310
- aminomethyl: NCc1cccc(S(=O)(=O)NCCO)c1 | NCc1cccc([S](=O)=O)c1 + [NH]CCO | 310
- ethyl: CCc1cccc(S(=O)(=O)NCCO)c1 | CCc1cccc([S](=O)=O)c1 + [NH]CCO | 310
- methylthio: CSc1cccc(S(=O)(=O)NCCO)c1 | CSc1cccc([S](=O)=O)c1 + [NH]CCO | 311
- H: O=S(=O)(NCCO)c1ccccc1 | O=[S](=O)c1ccccc1 + [NH]CCO | 311
- methyl: Cc1cccc(S(=O)(=O)NCCO)c1 | Cc1cccc([S](=O)=O)c1 + [NH]CCO | 311
- vinyl: C=Cc1cccc(S(=O)(=O)NCCO)c1 | C=Cc1cccc([S](=O)=O)c1 + [NH]CCO | 311
- hydroxymethyl: O=S(=O)(NCCO)c1cccc(CO)c1 | O=[S](=O)c1cccc(CO)c1 + [NH]CCO | 311
- mercapto: O=S(=O)(NCCO)c1cccc(S)c1 | O=[S](=O)c1cccc(S)c1 + [NH]CCO | 311
- methoxycarbonyl: COC(=O)c1cccc(S(=O)(=O)NCCO)c1 | COC(=O)c1cccc([S](=O)=O)c1 + [NH]CCO | 311
- trifluoromethyl: O=S(=O)(NCCO)c1cccc(C(F)(F)F)c1 | O=[S](=O)c1cccc(C(F)(F)F)c1 + [NH]CCO | 311
- amino: Nc1cccc(S(=O)(=O)NCCO)c1 | Nc1cccc([S](=O)=O)c1 + [NH]CCO | 312
- ethynyl: C#Cc1cccc(S(=O)(=O)NCCO)c1 | C#Cc1cccc([S](=O)=O)c1 + [NH]CCO | 312
- fluoro: O=S(=O)(NCCO)c1cccc(F)c1 | O=[S](=O)c1cccc(F)c1 + [NH]CCO | 312
- carboxy: O=C(O)c1cccc(S(=O)(=O)NCCO)c1 | O=C(O)c1cccc([S](=O)=O)c1 + [NH]CCO | 312
- dimethylamino: CN(C)c1cccc(S(=O)(=O)NCCO)c1 | CN(C)c1cccc([S](=O)=O)c1 + [NH]CCO | 312
- carbamoyl: NC(=O)c1cccc(S(=O)(=O)NCCO)c1 | NC(=O)c1cccc([S](=O)=O)c1 + [NH]CCO | 312
- bromo: O=S(=O)(NCCO)c1cccc(Br)c1 | O=[S](=O)c1cccc(Br)c1 + [NH]CCO | 312
- chloro: O=S(=O)(NCCO)c1cccc(Cl)c1 | O=[S](=O)c1cccc(Cl)c1 + [NH]CCO | 312
- hydroxy: O=S(=O)(NCCO)c1cccc(O)c1 | O=[S](=O)c1cccc(O)c1 + [NH]CCO | 313
- formyl: O=Cc1cccc(S(=O)(=O)NCCO)c1 | O=Cc1cccc([S](=O)=O)c1 + [NH]CCO | 313
- acetamido: CC(=O)Nc1cccc(S(=O)(=O)NCCO)c1 | CC(=O)Nc1cccc([S](=O)=O)c1 + [NH]CCO | 313
- tert-butyl: CC(C)(C)c1cccc(S(=O)(=O)NCCO)c1 | CC(C)(C)c1cccc([S](=O)=O)c1 + [NH]CCO | 313
- cyano: N#Cc1cccc(S(=O)(=O)NCCO)c1 | N#Cc1cccc([S](=O)=O)c1 + [NH]CCO | 314
- nitro: O=[N+]([O-])c1cccc(S(=O)(=O)NCCO)c1 | O=[N+]([O-])c1cccc([S](=O)=O)c1 + [NH]CCO | 315
- acetoxy: CC(=O)Oc1cccc(S(=O)(=O)NCCO)c1 | CC(=O)Oc1cccc([S](=O)=O)c1 + [NH]CCO | 316
- methylsulfonyl: CS(=O)(=O)c1cccc(S(=O)(=O)NCCO)c1 | CS(=O)(=O)c1cccc([S](=O)=O)c1 + [NH]CCO | 317

- tert-butyl: CC(C)(C)c1ccc(Br)cn1 | CC(C)(C)c1ccc(Br)[c]n1 + [H] | 450
- dimethylamino: CN(C)c1ccc(Br)cn1 | CN(C)c1ccc(Br)[c]n1 + [H] | 451
- vinyl: C=Cc1ccc(Br)cn1 | C=Cc1ccc(Br)[c]n1 + [H] | 452
- isopropyl: CC(C)c1ccc(Br)cn1 | CC(C)c1ccc(Br)[c]n1 + [H] | 452
- phenyl: Brc1ccc(-c2ccccc2)nc1 | Brc1[c]nc(-c2ccccc2)cc1 + [H] | 452
- ethyl: CCc1ccc(Br)cn1 | CCc1ccc(Br)[c]n1 + [H] | 452
- cyclopropyl: Brc1ccc(C2CC2)nc1 | Brc1[c]nc(C2CC2)cc1 + [H] | 452
- aminomethyl: NCc1ccc(Br)cn1 | NCc1ccc(Br)[c]n1 + [H] | 453
- benzyl: Brc1ccc(Cc2ccccc2)nc1 | Brc1[c]nc(Cc2ccccc2)cc1 + [H] | 454
- H: Brc1cccnc1 | Brc1[c]nccc1 + [H] | 454
- ethynyl: C#Cc1ccc(Br)cn1 | C#Cc1ccc(Br)[c]n1 + [H] | 454
- methoxycarbonyl: COC(=O)c1ccc(Br)cn1 | COC(=O)c1ccc(Br)[c]n1 + [H] | 455
- amino: Nc1ccc(Br)cn1 | Nc1ccc(Br)[c]n1 + [H] | 455
- methylthio: CSc1ccc(Br)cn1 | CSc1ccc(Br)[c]n1 + [H] | 455
- acetyl: CC(=O)c1ccc(Br)cn1 | CC(=O)c1ccc(Br)[c]n1 + [H] | 456
- mercapto: Sc1ccc(Br)cn1 | Sc1ccc(Br)[c]n1 + [H] | 456
- methoxy: COc1ccc(Br)cn1 | COc1ccc(Br)[c]n1 + [H] | 457
- acetamido: CC(=O)Nc1ccc(Br)cn1 | CC(=O)Nc1ccc(Br)[c]n1 + [H] | 457
- formyl: O=Cc1ccc(Br)cn1 | O=Cc1ccc(Br)[c]n1 + [H] | 457
- carbamoyl: NC(=O)c1ccc(Br)cn1 | NC(=O)c1ccc(Br)[c]n1 + [H] | 458
- cyano: N#Cc1ccc(Br)cn1 | N#Cc1ccc(Br)[c]n1 + [H] | 458
- trifluoromethyl: FC(F)(F)c1ccc(Br)cn1 | FC(F)(F)c1ccc(Br)[c]n1 + [H] | 458
- chloro: Clc1ccc(Br)cn1 | Clc1ccc(Br)[c]n1 + [H] | 458
- bromo: Brc1ccc(Br)nc1 | Brc1[c]nc(Br)cc1 + [H] | 458
- acetoxy: CC(=O)Oc1ccc(Br)cn1 | CC(=O)Oc1ccc(Br)[c]n1 + [H] | 458
- hydroxymethyl: OCc1ccc(Br)cn1 | OCc1ccc(Br)[c]n1 + [H] | 459
- hydroxy: Oc1ccc(Br)cn1 | Oc1ccc(Br)[c]n1 + [H] | 459
- methylsulfonyl: CS(=O)(=O)c1ccc(Br)cn1 | CS(=O)(=O)c1ccc(Br)[c]n1 + [H] | 460
- fluoro: Fc1ccc(Br)cn1 | Fc1ccc(Br)[c]n1 + [H] | 460
- nitro: O=[N+]([O-])c1ccc(Br)cn1 | O=[N+]([O-])c1ccc(Br)[c]n1 + [H] | 461
- carboxy: O=C(O)c1ccc(Br)cn1 | O=C(O)c1ccc(Br)[c]n1 + [H] | 462